Electron affinities of radicals, calculated (gas phase, 298.15 K, ±3 kJ/mol):

radical,anion,electron affinity (kJ/mol)
[CH2]S(=O)(=O)c1ccc2ccc(C)nc2c1,[CH2-]S(=O)(=O)c1ccc2ccc(C)nc2c1,239.1